## Bond dissociation enthalpy by substituent, calculated (isolated molecules, 298.15 K, ±0.5 kcal/mol)

| substituent | molecule | product | bond dissociation enthalpy (kcal/mol) |
| --- | --- | --- | --- |
| methoxy | COc1cccc(Cl)c1 | COc1cc[c]c(Cl)c1 + [H] | 115.5 |
| ethyl | CCc1cccc(Cl)c1 | CCc1cc[c]c(Cl)c1 + [H] | 114.7 |
| hydroxymethyl | OCc1cccc(Cl)c1 | OCc1cc[c]c(Cl)c1 + [H] | 114.7 |
| acetoxy | CC(=O)Oc1cccc(Cl)c1 | CC(=O)Oc1cc[c]c(Cl)c1 + [H] | 115.1 |
| acetyl | CC(=O)c1cccc(Cl)c1 | CC(=O)c1cc[c]c(Cl)c1 + [H] | 114.6 |
| cyclopropyl | Clc1cccc(C2CC2)c1 | Clc1[c]ccc(C2CC2)c1 + [H] | 114.9 |
| bromo | Clc1cccc(Br)c1 | Clc1[c]ccc(Br)c1 + [H] | 115.1 |
| acetamido | CC(=O)Nc1cccc(Cl)c1 | CC(=O)Nc1cc[c]c(Cl)c1 + [H] | 115.2 |
| tert-butyl | CC(C)(C)c1cccc(Cl)c1 | CC(C)(C)c1cc[c]c(Cl)c1 + [H] | 114.8 |
| carboxy | O=C(O)c1cccc(Cl)c1 | O=C(O)c1cc[c]c(Cl)c1 + [H] | 114.6 |
| trifluoromethyl | FC(F)(F)c1cccc(Cl)c1 | FC(F)(F)c1cc[c]c(Cl)c1 + [H] | 114.9 |
| methylsulfonyl | CS(=O)(=O)c1cccc(Cl)c1 | CS(=O)(=O)c1cc[c]c(Cl)c1 + [H] | 114.8 |
| vinyl | C=Cc1cccc(Cl)c1 | C=Cc1cc[c]c(Cl)c1 + [H] | 114.8 |
| chloro | Clc1cccc(Cl)c1 | Clc1[c]ccc(Cl)c1 + [H] | 115.2 |
| aminomethyl | NCc1cccc(Cl)c1 | NCc1cc[c]c(Cl)c1 + [H] | 114.6 |
| cyano | N#Cc1cccc(Cl)c1 | N#Cc1cc[c]c(Cl)c1 + [H] | 114.9 |
| ethynyl | C#Cc1cccc(Cl)c1 | C#Cc1cc[c]c(Cl)c1 + [H] | 114.8 |
| mercapto | Sc1cccc(Cl)c1 | Sc1cc[c]c(Cl)c1 + [H] | 115.2 |
| nitro | O=[N+]([O-])c1cccc(Cl)c1 | O=[N+]([O-])c1cc[c]c(Cl)c1 + [H] | 115.1 |
| fluoro | Fc1cccc(Cl)c1 | Fc1cc[c]c(Cl)c1 + [H] | 115.4 |
| methylthio | CSc1cccc(Cl)c1 | CSc1cc[c]c(Cl)c1 + [H] | 115.2 |
| formyl | O=Cc1cccc(Cl)c1 | O=Cc1cc[c]c(Cl)c1 + [H] | 114.6 |
| H | chlorobenzene, Clc1ccccc1 | Clc1[c]cccc1 + [H] | 114.5 |
| dimethylamino | CN(C)c1cccc(Cl)c1 | CN(C)c1cc[c]c(Cl)c1 + [H] | 115.6 |
| benzyl | Clc1cccc(Cc2ccccc2)c1 | Clc1[c]ccc(Cc2ccccc2)c1 + [H] | 114.7 |
| phenyl | Clc1cccc(-c2ccccc2)c1 | Clc1[c]ccc(-c2ccccc2)c1 + [H] | 114.8 |
| carbamoyl | NC(=O)c1cccc(Cl)c1 | NC(=O)c1cc[c]c(Cl)c1 + [H] | 114.7 |
| methoxycarbonyl | COC(=O)c1cccc(Cl)c1 | COC(=O)c1cc[c]c(Cl)c1 + [H] | 114.6 |
| amino | Nc1cccc(Cl)c1 | Nc1cc[c]c(Cl)c1 + [H] | 115.5 |
| hydroxy | Oc1cccc(Cl)c1 | Oc1cc[c]c(Cl)c1 + [H] | 115.5 |
| isopropyl | CC(C)c1cccc(Cl)c1 | CC(C)c1cc[c]c(Cl)c1 + [H] | 114.7 |
| methyl | Cc1cccc(Cl)c1 | Cc1cc[c]c(Cl)c1 + [H] | 114.8 |

| substituent | molecule | product | bond dissociation enthalpy (kcal/mol) |
| --- | --- | --- | --- |
| cyano | CCCC(=O)Nc1cccc(C#N)c1 | CCC[C]=O + N#Cc1cccc([NH])c1 | 84.8 |
| aminomethyl | CCCC(=O)Nc1cccc(CN)c1 | CCC[C]=O + [NH]c1cccc(CN)c1 | 83.4 |
| methylsulfonyl | CCCC(=O)Nc1cccc(S(C)(=O)=O)c1 | CCC[C]=O + CS(=O)(=O)c1cccc([NH])c1 | 84.9 |
| fluoro | CCCC(=O)Nc1cccc(F)c1 | CCC[C]=O + [NH]c1cccc(F)c1 | 84.0 |
| trifluoromethyl | CCCC(=O)Nc1cccc(C(F)(F)F)c1 | CCC[C]=O + [NH]c1cccc(C(F)(F)F)c1 | 84.4 |
| cyclopropyl | CCCC(=O)Nc1cccc(C2CC2)c1 | CCC[C]=O + [NH]c1cccc(C2CC2)c1 | 83.3 |
| ethynyl | C#Cc1cccc(NC(=O)CCC)c1 | C#Cc1cccc([NH])c1 + CCC[C]=O | 83.9 |
| hydroxy | CCCC(=O)Nc1cccc(O)c1 | CCC[C]=O + [NH]c1cccc(O)c1 | 83.9 |
| ethyl | CCCC(=O)Nc1cccc(CC)c1 | CCC[C]=O + CCc1cccc([NH])c1 | 83.4 |
| bromo | CCCC(=O)Nc1cccc(Br)c1 | CCC[C]=O + [NH]c1cccc(Br)c1 | 83.9 |
| chloro | CCCC(=O)Nc1cccc(Cl)c1 | CCC[C]=O + [NH]c1cccc(Cl)c1 | 83.8 |
| tert-butyl | CCCC(=O)Nc1cccc(C(C)(C)C)c1 | CCC[C]=O + CC(C)(C)c1cccc([NH])c1 | 83.4 |
| carboxy | CCCC(=O)Nc1cccc(C(=O)O)c1 | CCC[C]=O + [NH]c1cccc(C(=O)O)c1 | 84.5 |
| methoxy | CCCC(=O)Nc1cccc(OC)c1 | CCC[C]=O + COc1cccc([NH])c1 | 83.5 |
| H | CCCC(=O)Nc1ccccc1 | CCC[C]=O + [NH]c1ccccc1 | 83.3 |
| acetyl | CCCC(=O)Nc1cccc(C(C)=O)c1 | CCC[C]=O + CC(=O)c1cccc([NH])c1 | 84.2 |
| methyl | CCCC(=O)Nc1cccc(C)c1 | CCC[C]=O + Cc1cccc([NH])c1 | 83.2 |
| phenyl | CCCC(=O)Nc1cccc(-c2ccccc2)c1 | CCC[C]=O + [NH]c1cccc(-c2ccccc2)c1 | 83.7 |
| formyl | CCCC(=O)Nc1cccc(C=O)c1 | CCC[C]=O + [NH]c1cccc(C=O)c1 | 84.5 |
| acetamido | CCCC(=O)Nc1cccc(NC(C)=O)c1 | CCC[C]=O + CC(=O)Nc1cccc([NH])c1 | 84.3 |
| isopropyl | CCCC(=O)Nc1cccc(C(C)C)c1 | CCC[C]=O + CC(C)c1cccc([NH])c1 | 83.2 |
| methylthio | CCCC(=O)Nc1cccc(SC)c1 | CCC[C]=O + CSc1cccc([NH])c1 | 83.8 |
| methoxycarbonyl | CCCC(=O)Nc1cccc(C(=O)OC)c1 | CCC[C]=O + COC(=O)c1cccc([NH])c1 | 84.3 |
| nitro | CCCC(=O)Nc1cccc([N+](=O)[O-])c1 | CCC[C]=O + [NH]c1cccc([N+](=O)[O-])c1 | 85.0 |
| carbamoyl | CCCC(=O)Nc1cccc(C(N)=O)c1 | CCC[C]=O + [NH]c1cccc(C(N)=O)c1 | 84.3 |
| mercapto | CCCC(=O)Nc1cccc(S)c1 | CCC[C]=O + [NH]c1cccc(S)c1 | 84.0 |
| acetoxy | CCCC(=O)Nc1cccc(OC(C)=O)c1 | CCC[C]=O + CC(=O)Oc1cccc([NH])c1 | 83.7 |
| dimethylamino | CCCC(=O)Nc1cccc(N(C)C)c1 | CCC[C]=O + CN(C)c1cccc([NH])c1 | 84.0 |
| hydroxymethyl | CCCC(=O)Nc1cccc(CO)c1 | CCC[C]=O + [NH]c1cccc(CO)c1 | 83.5 |
| vinyl | C=Cc1cccc(NC(=O)CCC)c1 | C=Cc1cccc([NH])c1 + CCC[C]=O | 83.6 |
| amino | CCCC(=O)Nc1cccc(N)c1 | CCC[C]=O + [NH]c1cccc(N)c1 | 83.8 |